# Calculated proton affinities (gas phase, 298.15 K, ±0.02 eV)

## O=CC1COCO1

ion formed: atom; proton affinity (eV)
O=CC1COC[OH+]1: O; 8.306
[OH+]=CC1COCO1: O; 8.283
O=CC1C[OH+]CO1: O; 8.082

## CC(CC=O)P(C)C

CC(CC=O)[PH+](C)C: P; 10.090